Vibrations, calculated (gas phase, harmonic):

Nc1ccc(/C=C/C=C/OC(F)(F)F)cc1, C11H10F3NO

Harmonic vibrations (cm^-1): 15, 33, 38, 43, 100, 124, 140, 192, 227, 262, 289, 308, 372, 394, 416, 418, 435, 456, 512, 520, 573, 611, 625, 646, 657, 701, 730, 803, 807, 825, 837, 868, 874, 906, 930, 953, 969, 998, 1031, 1089, 1145, 1148, 1171, 1199, 1206, 1240, 1244, 1272, 1313, 1318, 1324, 1333, 1349, 1361, 1378, 1471, 1558, 1625, 1655, 1670, 1673, 1713, 3139, 3158, 3169, 3172, 3180, 3185, 3194, 3212, 3570, 3674
Zero-point energy: 5.254 eV
Entropy at 298.15 K (vibrations below 60 cm^-1 counted as 60): 515.2 J/(mol K)
Rotational constants (GHz): 2.307, 0.126, 0.122

NC(=S)Nc1ccc(Cl)cc1, C7H7ClN2S

Harmonic vibrations (cm^-1): 40, 50, 90, 171, 253, 269, 337, 386, 395, 422, 429, 485, 495, 528, 574, 637, 644, 693, 724, 829, 842, 851, 877, 966, 985, 1034, 1068, 1123, 1124, 1194, 1250, 1287, 1308, 1334, 1431, 1450, 1525, 1544, 1624, 1641, 1647, 3192, 3202, 3216, 3217, 3573, 3625, 3713
Zero-point energy: 3.614 eV
Entropy at 298.15 K (vibrations below 60 cm^-1 counted as 60): 424.1 J/(mol K)
Rotational constants (GHz): 3.417, 0.315, 0.297

CC(=O)C[C@H]1C=C[C@@H](CC#N)C=C1, C11H13NO

Harmonic vibrations (cm^-1): 42, 48, 76, 94, 116, 122, 156, 227, 250, 294, 311, 372, 391, 467, 480, 508, 546, 580, 603, 683, 747, 760, 805, 831, 845, 897, 911, 931, 966, 985, 998, 1010, 1016, 1052, 1069, 1097, 1123, 1187, 1195, 1220, 1222, 1232, 1252, 1298, 1364, 1368, 1382, 1397, 1406, 1421, 1446, 1460, 1474, 1476, 1485, 1687, 1734, 1771, 2297, 3018, 3020, 3029, 3044, 3059, 3081, 3107, 3115, 3147, 3153, 3164, 3168, 3190
Zero-point energy: 5.857 eV
Entropy at 298.15 K (vibrations below 60 cm^-1 counted as 60): 472.8 J/(mol K)
Rotational constants (GHz): 1.336, 0.546, 0.471